Computed conformers (gas phase, atoms numbered as in the SMILES, hydrogens last, ±0.4 kJ/mol)

**NN[C@H]1CCS[C@@H](OCc2cnns2)C1**

conformer	shape	ΔE (kJ/mol)
1	H16-N1-N2-C3 83°; N1-N2-C3-C4 179°; S6-C7-O8-C9 -63°; C7-O8-C9-C10 162°; O8-C9-C10-C11 -19°; N2 on C3 axial; O8 on C7 axial	0.0
2	H16-N1-N2-C3 86°; N1-N2-C3-C4 178°; S6-C7-O8-C9 -63°; C7-O8-C9-C10 -174°; O8-C9-C10-C11 -143°; N2 on C3 axial; O8 on C7 axial	3.4
3	H16-N1-N2-C3 -83°; N1-N2-C3-C4 -50°; S6-C7-O8-C9 -62°; C7-O8-C9-C10 -172°; O8-C9-C10-C11 22°; N2 on C3 axial; O8 on C7 axial; hydrogen bond N1-H···O8 2.19 Å	15.1
4	H16-N1-N2-C3 -89°; N1-N2-C3-C4 -71°; S6-C7-O8-C9 -66°; C7-O8-C9-C10 -71°; O8-C9-C10-C11 -40°	17.7
5	H16-N1-N2-C3 -154°; N1-N2-C3-C4 68°; S6-C7-O8-C9 -64°; C7-O8-C9-C10 178°; O8-C9-C10-C11 -7°	18.9

**CNc1nc(CC[C@H]2CSc3ccncc3C2)ccc1OC**

conformer	shape	ΔE (kJ/mol)
1	C1-N2-C3-N4 -7°; N4-C5-C6-C7 -86°; C5-C6-C7-C8 56°; C6-C7-C8-C9 60°; C19-C20-O21-C22 0°	0.0
2	C1-N2-C3-N4 -11°; N4-C5-C6-C7 -56°; C5-C6-C7-C8 -53°; C6-C7-C8-C9 178°; C19-C20-O21-C22 0°	3.0
3	C1-N2-C3-N4 -10°; N4-C5-C6-C7 -59°; C5-C6-C7-C8 -67°; C6-C7-C8-C9 81°; C19-C20-O21-C22 -1°	5.2
4	C1-N2-C3-N4 -13°; N4-C5-C6-C7 98°; C5-C6-C7-C8 -60°; C6-C7-C8-C9 -44°; C19-C20-O21-C22 1°	7.2
5	C1-N2-C3-N4 -11°; N4-C5-C6-C7 67°; C5-C6-C7-C8 -170°; C6-C7-C8-C9 176°; C19-C20-O21-C22 1°	7.5

**CC(=O)OCOP(=O)(O)O**

conformer	shape	ΔE (kJ/mol)
1	C1-C2-O4-C5 -179°; C2-O4-C5-O6 -74°; O4-C5-O6-P7 123°; C5-O6-P7-O8 30°; O6-P7-O9-H16 56°; hydrogen bond O9-H···O3 1.87 Å	0.0
2	C1-C2-O4-C5 171°; C2-O4-C5-O6 -91°; O4-C5-O6-P7 65°; C5-O6-P7-O8 -75°; O6-P7-O9-H16 128°; hydrogen bond O10-H···O3 1.92 Å	1.0
3	C1-C2-O4-C5 177°; C2-O4-C5-O6 -74°; O4-C5-O6-P7 131°; C5-O6-P7-O8 -172°; O6-P7-O9-H16 109°; hydrogen bond O10-H···O3 1.76 Å	3.8
4	C1-C2-O4-C5 179°; C2-O4-C5-O6 -74°; O4-C5-O6-P7 131°; C5-O6-P7-O8 -170°; O6-P7-O9-H16 110°; hydrogen bond O10-H···O3 1.77 Å	4.0
5	C1-C2-O4-C5 178°; C2-O4-C5-O6 -93°; O4-C5-O6-P7 81°; C5-O6-P7-O8 157°; O6-P7-O9-H16 -66°; hydrogen bond O9-H···O3 1.80 Å	6.5